# Conformers (calculated, gas phase, atoms numbered as in the SMILES, hydrogens last, machine-learned potential, ±0.4 kJ/mol)

## Cc1cnc(C(=O)N[C@H]2C[C@H](C(=O)O)C[C@H]3SCC[C@@H]3C2)s1

conformer,shape,ΔE (kJ/mol)
1,N4-C5-C6-O7 178°; C5-C6-N8-C9 179°; C6-N8-C9-C10 155°; C10-C11-C12-O13 -143°; C11-C12-O14-H32 178°,0.00
2,N4-C5-C6-O7 -180°; C5-C6-N8-C9 -179°; C6-N8-C9-C10 -58°; C10-C11-C12-O13 -125°; C11-C12-O14-H32 179°,2.30
3,N4-C5-C6-O7 -178°; C5-C6-N8-C9 -177°; C6-N8-C9-C10 79°; C10-C11-C12-O13 -137°; C11-C12-O14-H32 178°,3.02
4,N4-C5-C6-O7 178°; C5-C6-N8-C9 178°; C6-N8-C9-C10 -73°; C10-C11-C12-O13 -127°; C11-C12-O14-H32 179°,3.32

## Cc1cnc(C(=O)N[C@H]2C[C@H](C(=O)O)C[C@@H]3SCC[C@@H]3C2)s1

conformer,shape,ΔE (kJ/mol)
1,N4-C5-C6-O7 179°; C5-C6-N8-C9 179°; C6-N8-C9-C10 162°; C10-C11-C12-O13 -21°; C11-C12-O14-H32 177°,0.00
2,N4-C5-C6-O7 178°; C5-C6-N8-C9 177°; C6-N8-C9-C10 154°; C10-C11-C12-O13 -114°; C11-C12-O14-H32 -178°,5.13
3,N4-C5-C6-O7 -178°; C5-C6-N8-C9 -179°; C6-N8-C9-C10 80°; C10-C11-C12-O13 -100°; C11-C12-O14-H32 -175°,5.82
4,N4-C5-C6-O7 -179°; C5-C6-N8-C9 -175°; C6-N8-C9-C10 93°; C10-C11-C12-O13 100°; C11-C12-O14-H32 178°,9.93

## Cc1cnc(C(=O)N[C@H]2C[C@@H](C(=O)O)C[C@H]3SCC[C@H]3C2)s1

conformer,shape,ΔE (kJ/mol)
1,N4-C5-C6-O7 -166°; C5-C6-N8-C9 -166°; C6-N8-C9-C10 74°; C10-C11-C12-O13 108°; C11-C12-O14-H32 171°,0.00
2,N4-C5-C6-O7 178°; C5-C6-N8-C9 178°; C6-N8-C9-C10 156°; C10-C11-C12-O13 -122°; C11-C12-O14-H32 179°,0.97
3,N4-C5-C6-O7 -179°; C5-C6-N8-C9 -178°; C6-N8-C9-C10 80°; C10-C11-C12-O13 -117°; C11-C12-O14-H32 179°,2.99
4,N4-C5-C6-O7 179°; C5-C6-N8-C9 179°; C6-N8-C9-C10 -68°; C10-C11-C12-O13 109°; C11-C12-O14-H32 178°,6.50
5,N4-C5-C6-O7 -179°; C5-C6-N8-C9 180°; C6-N8-C9-C10 -68°; C10-C11-C12-O13 -111°; C11-C12-O14-H32 -180°,8.67

## Cc1cnc(C(C)C)o1

conformer,shape,ΔE (kJ/mol)
1,N4-C5-C6-C7 -119°,0.00
2,N4-C5-C6-C7 -62°,1.77

## Cc1cnc([C@H](C)CC(N)=O)cn1

conformer,shape,ΔE (kJ/mol)
1,N4-C5-C6-C7 80°; C5-C6-C8-C9 -62°; C6-C8-C9-N10 107°; C8-C9-N10-H24 -170°,0.00
2,N4-C5-C6-C7 74°; C5-C6-C8-C9 -59°; C6-C8-C9-N10 115°; C8-C9-N10-H24 -17°,0.14
3,N4-C5-C6-C7 66°; C5-C6-C8-C9 -172°; C6-C8-C9-N10 -145°; C8-C9-N10-H24 -4°,4.64
4,N4-C5-C6-C7 91°; C5-C6-C8-C9 94°; C6-C8-C9-N10 -78°; C8-C9-N10-H24 16°; hydrogen bond N10-H···N4 2.05 Å,5.23
5,N4-C5-C6-C7 -133°; C5-C6-C8-C9 -67°; C6-C8-C9-N10 -7°; C8-C9-N10-H24 175°; hydrogen bond N10-H···N4 2.13 Å,8.06

## Cc1cnc(C(F)(F)C(F)F)nn1

conformer,shape,ΔE (kJ/mol)
1,N4-C5-C6-F7 22°; C5-C6-C9-F10 -61°,0.00
2,N4-C5-C6-F7 170°; C5-C6-C9-F10 176°,3.06
3,N4-C5-C6-F7 -32°; C5-C6-C9-F10 -57°,5.44